**Enthalpies of isomers, computed (isolated molecules, 298.15 K)**

C6H9FO3 (±0.2 kcal/mol):

isomer,enthalpy above the lowest of these (kcal/mol)
O=C(/C=C\F)OCCCO,0.4
O=C(/C=C/F)OCCCO,0.0

C13H12F2 (±0.7 kcal/mol):

isomer,enthalpy above the lowest of these (kcal/mol)
FC/C=C/C=C/C=C/c1ccc(F)cc1,18.5
FC(F)[C@@H]1C=C[C@@H](c2ccccc2)C=C1,0.0